Calculated proton affinities (isolated molecules, 298.15 K, machine-learned potential, ±1.9 kJ/mol):

**C=CC(=O)CCC(=O)O**

ion formed,atom,proton affinity (kJ/mol)
C=CC(=[OH+])CCC(=O)O,O,884

**C=CC(=O)CCC(C)=O**

ion formed,atom,proton affinity (kJ/mol)
C=CC(=[OH+])CCC(C)=O,O,898

**C=CC(=O)CCCl**

ion formed,atom,proton affinity (kJ/mol)
C=CC(=[OH+])CCCl,O,838

**C=CC(=O)CCl**

ion formed,atom,proton affinity (kJ/mol)
C=CC(=[OH+])CCl,O,824